## Electron affinities of radicals (calculated, gas phase, 298.15 K, ±0.6 kcal/mol)

| radical | anion | electron affinity (kcal/mol) |
| --- | --- | --- |
| [C]#Cc1ccc(N(C)C)[nH]1 | [C-]#Cc1ccc(N(C)C)[nH]1 | 55.2 |
| C#CC1=CC=C(N(C)C)[N]1 | C#Cc1ccc(N(C)C)[n-]1 | 41.8 |
| C[Si](C)(C)C([NH])Cc1ccc(F)cc1 | C[Si](C)(C)C([NH-])Cc1ccc(F)cc1 | 26.8 |
| COC(=O)[C]1CCN(OC(C)=O)CC1 | COC(=O)[C-]1CCN(OC(C)=O)CC1 | 42.7 |
| [CH2]C(=O)ON1CCC(C(=O)OC)CC1 | [CH2-]C(=O)ON1CCC(C(=O)OC)CC1 | 44.3 |